**Bond strengths, calculated (isolated molecules, 298.15 K, some bonds left out, ±0.02 eV)**

CSC=CCC(N)=O

bond: radicals formed, bond dissociation enthalpy (eV)
- N-H: CSC=CCC([NH])=O + hydrogen atom ([H]), 4.908
- C-H: CSC=[C]CC(N)=O + hydrogen atom ([H]), 4.707
- C-H: CS[C]=CCC(N)=O + hydrogen atom ([H]), 4.498
- C-N: CSC=CC[C]=O + amino radical ([NH2]), 4.312
- C-C: [CH]=CSC + [CH2]C(N)=O, 4.291
- C-H: [CH2]SC=CCC(N)=O + hydrogen atom ([H]), 4.095
- C-S: C[S] + [CH]=CCC(N)=O, 3.750
- C-H: CSC=C[CH]C(N)=O + hydrogen atom ([H]), 3.451
- C-C: [CH2]C=CSC + N[C]=O, 3.049
- C-S: methyl radical ([CH3]) + NC(=O)CC=C[S], 2.883

c1cnc2cn[nH]c2c1

- C-H: [c]1n[nH]c2cccnc12 + hydrogen atom ([H]), 5.112
- C-H: [c]1cnc2cn[nH]c2c1 + hydrogen atom ([H]), 4.923
- C-H: [c]1ccnc2cn[nH]c12 + hydrogen atom ([H]), 4.887
- C-H: [c]1ccc2[nH]ncc2n1 + hydrogen atom ([H]), 4.674
- N-H: C1=N[N]c2cccnc21 + hydrogen atom ([H]), 4.384

CN(CCO)C(=O)C[N+](=O)[O-]

- O-H: CN(CC[O])C(=O)C[N+](=O)[O-] + hydrogen atom ([H]), 4.595
- C-H: CN(CCO)C(=O)[CH][N+](=O)[O-] + hydrogen atom ([H]), 4.203
- C-O: [CH2]CN(C)C(=O)C[N+](=O)[O-] + hydroxyl radical ([OH]), 4.174
- C-H: CN([CH]CO)C(=O)C[N+](=O)[O-] + hydrogen atom ([H]), 4.087
- C-H: CN(C[CH]O)C(=O)C[N+](=O)[O-] + hydrogen atom ([H]), 4.047
- C-N: C[N]C(=O)C[N+](=O)[O-] + [CH2]CO, 4.031
- C-H: [CH2]N(CCO)C(=O)C[N+](=O)[O-] + hydrogen atom ([H]), 4.025
- C-N: C[N]CCO + O=[C]C[N+](=O)[O-], 4.008
- C-N: methyl radical ([CH3]) + O=C(C[N+](=O)[O-])[N]CCO, 3.885
- C-C: CN([C]=O)CCO + [CH2][N+](=O)[O-], 3.610
- C-C: [CH2]N(C)C(=O)C[N+](=O)[O-] + [CH2]O, 3.547
- C-N: [CH2]C(=O)N(C)CCO + O=[N+][O-], 2.342

C#CCC(=O)NCC=O

- C-H: [C]#CCC(=O)NCC=O + hydrogen atom ([H]), 5.801
- C-C: [C]#C + [CH2]C(=O)NCC=O, 5.277
- N-H: C#CCC(=O)[N]CC=O + hydrogen atom ([H]), 4.878
- C-N: C#CC[C]=O + [NH]CC=O, 4.355
- C-N: C#CCC([NH])=O + [CH2]C=O, 3.997
- C-H: C#CCC(=O)NC[C]=O + hydrogen atom ([H]), 3.955
- C-H: C#C[CH]C(=O)NCC=O + hydrogen atom ([H]), 3.755
- C-H: C#CCC(=O)N[CH]C=O + hydrogen atom ([H]), 3.489
- C-C: C#C[CH2] + O=[C]NCC=O, 3.379
- C-C: C#CCC(=O)N[CH2] + formyl radical ([CH]=O), 3.356

CC(C)(C)c1cc(C=O)on1

- C-H: CC(C)(C)c1[c]c(C=O)on1 + hydrogen atom ([H]), 5.276
- C-C: tert-butyl radical (C[C](C)C) + O=Cc1c[c]no1, 4.662
- C-H: [CH2]C(C)(C)c1cc(C=O)on1 + hydrogen atom ([H]), 4.457
- C-C: CC(C)(C)c1c[c]on1 + formyl radical ([CH]=O), 4.425
- C-H: CC(C)(C)c1cc([C]=O)on1 + hydrogen atom ([H]), 4.005
- C-C: methyl radical ([CH3]) + C[C](C)c1cc(C=O)on1, 3.382

SC1CCCCC1c1ccccc1

- C-H: SC1CCCCC1c1cc[c]cc1 + hydrogen atom ([H]), 4.897
- C-H: SC1CCCCC1c1c[c]ccc1 + hydrogen atom ([H]), 4.878
- C-H: SC1CCCCC1c1[c]cccc1 + hydrogen atom ([H]), 4.851
- C-C: SC1[CH]CCCC1 + phenyl radical ([c]1ccccc1), 4.430
- C-H: SC1C[CH]CCC1c1ccccc1 + hydrogen atom ([H]), 4.355
- C-H: SC1[CH]CCCC1c1ccccc1 + hydrogen atom ([H]), 4.325
- C-H: SC1CC[CH]CC1c1ccccc1 + hydrogen atom ([H]), 4.302
- C-H: SC1CCC[CH]C1c1ccccc1 + hydrogen atom ([H]), 4.290
- C-H: S[C]1CCCCC1c1ccccc1 + hydrogen atom ([H]), 4.033
- C-H: SC1CCCC[C]1c1ccccc1 + hydrogen atom ([H]), 3.854
- S-H: [S]C1CCCCC1c1ccccc1 + hydrogen atom ([H]), 3.830
- C-S: sulfanyl radical ([SH]) + [CH]1CCCCC1c1ccccc1, 3.271

COOCC(O)CCO

- O-H: COOCC([O])CCO + hydrogen atom ([H]), 4.674
- O-H: COOCC(O)CC[O] + hydrogen atom ([H]), 4.612
- C-H: COOCC(O)[CH]CO + hydrogen atom ([H]), 4.379
- C-O: COOC[CH]CCO + hydroxyl radical ([OH]), 4.165
- C-O: [CH2]CC(O)COOC + hydroxyl radical ([OH]), 4.144
- C-H: COOC[C](O)CCO + hydrogen atom ([H]), 4.132
- C-H: COOCC(O)C[CH]O + hydrogen atom ([H]), 4.056
- C-C: [CH2]C(O)COOC + [CH2]O, 3.842
- C-C: COOC[CH]O + [CH2]CO, 3.815
- C-O: CO[O] + [CH2]C(O)CCO, 3.065
- C-O: methyl radical ([CH3]) + [O]OCC(O)CCO, 2.946
- O-O: methoxy radical (C[O]) + [O]CC(O)CCO, 1.656

c1[nH]nc2c1NCC2

- C-H: [c]1[nH]nc2c1NCC2 + hydrogen atom ([H]), 4.968
- C-H: [CH]1Cc2n[nH]cc2N1 + hydrogen atom ([H]), 3.959
- N-H: C1=C2NCCC2=N[N]1 + hydrogen atom ([H]), 3.906
- C-H: [CH]1CNc2c[nH]nc21 + hydrogen atom ([H]), 3.788
- N-H: c1[nH]nc2c1[N]CC2 + hydrogen atom ([H]), 3.521